Heats of reaction, computed (isolated molecules, 298.15 K, from a machine-learned potential, ±2 kJ/mol):

{"reaction": "CCOCSC + chlorine (ClCl) = CCOCSCCl + hydrogen chloride (Cl)", "reaction_enthalpy_kj_per_mol": -110.3, "gibbs_energy_of_reaction_kj_per_mol": -105.8}
{"reaction": "CCOC[N+](=O)[O-] + chlorine (ClCl) = O=[N+]([O-])COCCCl + hydrogen chloride (Cl)", "reaction_enthalpy_kj_per_mol": -110.9, "gibbs_energy_of_reaction_kj_per_mol": -108.0}
{"reaction": "CCOCc1ccccc1 + methane (C) = ethane (CC) + methoxymethylbenzene (COCc1ccccc1)", "reaction_enthalpy_kj_per_mol": 24.6, "gibbs_energy_of_reaction_kj_per_mol": 21.1}
{"reaction": "CN(C)COCBr + ammonia (N) = CN(C)COCN + hydrogen bromide (Br)", "reaction_enthalpy_kj_per_mol": 7.2, "gibbs_energy_of_reaction_kj_per_mol": 11.8}
{"reaction": "CN(C)COCC#N + methane (C) = acetonitrile (CC#N) + COCN(C)C", "reaction_enthalpy_kj_per_mol": 3.1, "gibbs_energy_of_reaction_kj_per_mol": -3.1}
{"reaction": "CN(C)COCC(=O)O + chlorine (ClCl) = CN(CCl)COCC(=O)O + hydrogen chloride (Cl)", "reaction_enthalpy_kj_per_mol": -133.1, "gibbs_energy_of_reaction_kj_per_mol": -132.6}
{"reaction": "CN(C)COCC(N)=O + methane (C) = acetamide (CC(N)=O) + COCN(C)C", "reaction_enthalpy_kj_per_mol": 24.2, "gibbs_energy_of_reaction_kj_per_mol": 10.7}
{"reaction": "CN(C)COCC1CO1 + chlorine (ClCl) = CN(CCl)COCC1CO1 + hydrogen chloride (Cl)", "reaction_enthalpy_kj_per_mol": -140.3, "gibbs_energy_of_reaction_kj_per_mol": -138.0}